# Computed effects of one substituent (isolated molecules, 298.15 K, ±0.02 eV)

## Bond dissociation enthalpy

substituent: molecule, product, bond dissociation enthalpy (eV)
- H: CCCCOS(C)(=O)=O, [CH2]C + [CH2]COS(C)(=O)=O, 3.910
- ethyl: CCCCCCOS(C)(=O)=O, [CH2]CCC + [CH2]COS(C)(=O)=O, 3.921
- chloro: CS(=O)(=O)OCCCCCl, [CH2]COS(C)(=O)=O + [CH2]CCl, 3.962
- methylsulfonyl: CS(=O)(=O)CCCCOS(C)(=O)=O, [CH2]CS(C)(=O)=O + [CH2]COS(C)(=O)=O, 3.975
- amino: CS(=O)(=O)OCCCCN, [CH2]COS(C)(=O)=O + [CH2]CN, 3.985
- phenyl: CS(=O)(=O)OCCCCc1ccccc1, [CH2]COS(C)(=O)=O + [CH2]Cc1ccccc1, 3.985
- formyl: CS(=O)(=O)OCCCCC=O, [CH2]COS(C)(=O)=O + [CH2]CC=O, 3.988
- acetoxy: CC(=O)OCCCCOS(C)(=O)=O, [CH2]COC(C)=O + [CH2]COS(C)(=O)=O, 4.038

## Deprotonation enthalpy

substituent: molecule, product, deprotonation enthalpy (eV)
- methylsulfonyl: CS(=O)(=O)CNCC(N)=O, CS(=O)(=O)C[N-]CC(N)=O, 15.392
- cyano: N#CCNCC(N)=O, N#CC[N-]CC(N)=O, 15.632
- carbamoyl: NC(=O)CNCC(N)=O, NC(=O)C[N-]CC(N)=O, 15.661
- trifluoromethyl: NC(=O)CNCC(F)(F)F, NC(=O)C[N-]CC(F)(F)F, 15.793
- formyl: NC(=O)CNCC=O, NC(=O)C[N-]CC=O, 15.833
- acetamido: CC(=O)NCNCC(N)=O, CC(=O)NC[N-]CC(N)=O, 15.864
- hydroxymethyl: NC(=O)CNCCO, NC(=O)C[N-]CCO, 15.876
- hydroxy: NC(=O)CNCO, NC(=O)C[N-]CO, 15.911
- acetyl: CC(=O)CNCC(N)=O, CC(=O)C[N-]CC(N)=O, 15.936
- methoxy: COCNCC(N)=O, COC[N-]CC(N)=O, 16.030
- phenyl: NC(=O)CNCc1ccccc1, NC(=O)C[N-]Cc1ccccc1, 16.032
- dimethylamino: CN(C)CNCC(N)=O, CN(C)C[N-]CC(N)=O, 16.074
- methoxycarbonyl: COC(=O)CNCC(N)=O, COC(=O)C[N-]CC(N)=O, 16.090
- amino: NCNCC(N)=O, NC[N-]CC(N)=O, 16.092
- ethynyl: C#CCNCC(N)=O, C#CC[N-]CC(N)=O, 16.092
- aminomethyl: NCCNCC(N)=O, NCC[N-]CC(N)=O, 16.107
- vinyl: C=CCNCC(N)=O, C=CC[N-]CC(N)=O, 16.180
- benzyl: NC(=O)CNCCc1ccccc1, NC(=O)C[N-]CCc1ccccc1, 16.182
- tert-butyl: CC(C)(C)CNCC(N)=O, CC(C)(C)C[N-]CC(N)=O, 16.185
- isopropyl: CC(C)CNCC(N)=O, CC(C)C[N-]CC(N)=O, 16.225
- cyclopropyl: NC(=O)CNCC1CC1, NC(=O)C[N-]CC1CC1, 16.240
- ethyl: CCCNCC(N)=O, CCC[N-]CC(N)=O, 16.270
- methyl: CCNCC(N)=O, CC[N-]CC(N)=O, 16.307
- H: CNCC(N)=O, C[N-]CC(N)=O, 16.386

## Proton affinity

substituent: molecule, product, proton affinity (eV)
- cyano: N#CN1CCN(c2ccccc2)CC1, N#C[NH+]1CCN(c2ccccc2)CC1, 8.411
- nitro: O=[N+]([O-])N1CCN(c2ccccc2)CC1, O=[N+]([O-])[NH+]1CCN(c2ccccc2)CC1, 8.667
- trifluoromethyl: FC(F)(F)N1CCN(c2ccccc2)CC1, FC(F)(F)[NH+]1CCN(c2ccccc2)CC1, 8.936
- fluoro: FN1CCN(c2ccccc2)CC1, F[NH+]1CCN(c2ccccc2)CC1, 9.079
- ethynyl: C#CN1CCN(c2ccccc2)CC1, C#C[NH+]1CCN(c2ccccc2)CC1, 9.157
- chloro: ClN1CCN(c2ccccc2)CC1, Cl[NH+]1CCN(c2ccccc2)CC1, 9.212
- bromo: BrN1CCN(c2ccccc2)CC1, Br[NH+]1CCN(c2ccccc2)CC1, 9.340
- mercapto: SN1CCN(c2ccccc2)CC1, S[NH+]1CCN(c2ccccc2)CC1, 9.344
- hydroxy: ON1CCN(c2ccccc2)CC1, O[NH+]1CCN(c2ccccc2)CC1, 9.441
- methoxy: CON1CCN(c2ccccc2)CC1, CO[NH+]1CCN(c2ccccc2)CC1, 9.578
- methylthio: CSN1CCN(c2ccccc2)CC1, CS[NH+]1CCN(c2ccccc2)CC1, 9.581
- acetoxy: CC(=O)ON1CCN(c2ccccc2)CC1, CC(=O)O[NH+]1CCN(c2ccccc2)CC1, 9.704
- acetamido: CC(=O)NN1CCN(c2ccccc2)CC1, CC(=O)N[NH+]1CCN(c2ccccc2)CC1, 9.747
- H: c1ccc(N2CCNCC2)cc1, c1ccc(N2CC[NH2+]CC2)cc1, 9.777
- hydroxymethyl: OCN1CCN(c2ccccc2)CC1, OC[NH+]1CCN(c2ccccc2)CC1, 9.818
- vinyl: C=CN1CCN(c2ccccc2)CC1, C=C[NH+]1CCN(c2ccccc2)CC1, 9.849
- dimethylamino: CN(C)N1CCN(c2ccccc2)CC1, CN(C)[NH+]1CCN(c2ccccc2)CC1, 9.915
- cyclopropyl: c1ccc(N2CCN(C3CC3)CC2)cc1, c1ccc(N2CC[NH+](C3CC3)CC2)cc1, 9.944
- methyl: CN1CCN(c2ccccc2)CC1, C[NH+]1CCN(c2ccccc2)CC1, 9.951
- amino: NN1CCN(c2ccccc2)CC1, N[NH+]1CCN(c2ccccc2)CC1, 10.031
- ethyl: CCN1CCN(c2ccccc2)CC1, CC[NH+]1CCN(c2ccccc2)CC1, 10.048
- aminomethyl: NCN1CCN(c2ccccc2)CC1, NC[NH+]1CCN(c2ccccc2)CC1, 10.109
- tert-butyl: CC(C)(C)N1CCN(c2ccccc2)CC1, CC(C)(C)[NH+]1CCN(c2ccccc2)CC1, 10.220
- isopropyl: CC(C)N1CCN(c2ccccc2)CC1, CC(C)[NH+]1CCN(c2ccccc2)CC1, 10.265